Bond lengths and angles, computed (isolated molecules, atoms numbered as in the SMILES, hydrogens last)

C=CC[C@H]1C(=O)NC(=O)[C@@H]1c1ccncc1

bond	length (Å)
C1=C2	1.332
C2-C3	1.497
C3-C4	1.529
C4-C5	1.521
C5=O6	1.204
C5-N7	1.384
N7-C8	1.386
C8=O9	1.203
C8-C10	1.524
C10-C11	1.500
C11:C12	1.391
C12:C13	1.390
C13:N14	1.334
N14:C15	1.336
C15:C16	1.389
C10-C4	1.539
C16:C11	1.392
C1-H17	1.083
C1-H18	1.080
C2-H19	1.085
C3-H20	1.091
C3-H21	1.091
C4-H22	1.094
N7-H23	1.008
C10-H24	1.095
C12-H25	1.082
C13-H26	1.082
C15-H27	1.082
C16-H28	1.082

angle	value (degrees)
C1-C2-C3	124.2
C2-C3-C4	112.7
C3-C4-C5	112.7
C3-C4-C10	115.9
C5-C4-C10	104.3
C4-C5-O6	127.5
C4-C5-N7	107.2
O6-C5-N7	125.3
C5-N7-C8	114.5
N7-C8-O9	125.1
N7-C8-C10	106.9
O9-C8-C10	128.0
C8-C10-C11	114.6
C8-C10-C4	104.3

OC(O)c1ncc(NCCOc2nnon2)c(C(F)F)n1

bond	length (Å)
O1-C2	1.389
C2-O3	1.409
C2-C4	1.510
C4:N5	1.327
N5:C6	1.331
C6:C7	1.399
C7-N8	1.376
N8-C9	1.448
C9-C10	1.510
C10-O11	1.442
O11-C12	1.319
C12:N13	1.378
N13:N14	1.255
N14:O15	1.384
O15:N16	1.367
C7:C17	1.406
C17-C18	1.502
C18-F19	1.366
C18-F20	1.357
C17:N21	1.326
N21:C4	1.331
N16:C12	1.300
O1-H22	0.966
C2-H23	1.090
O3-H24	0.961
C6-H25	1.081
N8-H26	1.008
C9-H27	1.092
C9-H28	1.095
C10-H29	1.086
C10-H30	1.088
C18-H31	1.086

angle	value (degrees)
O1-C2-O3	112.2
O1-C2-C4	111.6
O3-C2-C4	105.4
C2-C4-N5	116.5
C2-C4-N21	118.0
N5-C4-N21	125.5
C4-N5-C6	117.4
N5-C6-C7	122.5
C6-C7-N8	123.0
C6-C7-C17	114.7
N8-C7-C17	122.3
C7-N8-C9	120.0
N8-C9-C10	109.2
C9-C10-O11	111.1

O=NOc1ccc(S)cc1

bond	length (Å)
O1=N2	1.161
N2-O3	1.470
O3-C4	1.383
C4:C5	1.388
C5:C6	1.388
C6:C7	1.395
C7-S8	1.763
C7:C9	1.394
C9:C10	1.388
C10:C4	1.387
C5-H11	1.080
C6-H12	1.081
S8-H13	1.336
C9-H14	1.081
C10-H15	1.080

angle	value (degrees)
O1-N2-O3	110.0
N2-O3-C4	110.5
O3-C4-C5	121.4
O3-C4-C10	117.7
C5-C4-C10	120.8
C4-C5-C6	119.4
C5-C6-C7	120.5
C6-C7-S8	117.7
C6-C7-C9	119.4
S8-C7-C9	122.9
C7-C9-C10	120.3
C9-C10-C4	119.6

O=C(CCC(=O)C1CC1)C1CCC1

bond	length (Å)
O1=C2	1.213
C2-C3	1.517
C3-C4	1.513
C4-C5	1.512
C5=O6	1.216
C5-C7	1.482
C7-C8	1.515
C8-C9	1.485
C2-C10	1.499
C10-C11	1.537
C11-C12	1.544
C12-C13	1.544
C9-C7	1.513
C13-C10	1.559
C3-H14	1.090
C3-H15	1.093
C4-H16	1.093
C4-H17	1.091
C7-H18	1.080
C8-H19	1.079
C8-H20	1.079
C9-H21	1.079
C9-H22	1.079
C10-H23	1.092
C11-H24	1.087
C11-H25	1.088
C12-H26	1.089
C12-H27	1.087
C13-H28	1.087
C13-H29	1.088

angle	value (degrees)
O1-C2-C3	121.3
O1-C2-C10	122.6
C3-C2-C10	116.1
C2-C3-C4	111.8
C3-C4-C5	111.7
C4-C5-O6	121.6
C4-C5-C7	116.7
O6-C5-C7	121.7
C5-C7-C8	116.3
C5-C7-C9	116.9
C8-C7-C9	58.7
C7-C8-C9	60.6
C8-C9-C7	60.7
C2-C10-C11	118.9

O=Cc1ccc(C(=O)c2cncnc2)cc1

bond	length (Å)
O1=C2	1.208
C2-C3	1.481
C3:C4	1.394
C4:C5	1.387
C5:C6	1.395
C6-C7	1.493
C7=O8	1.216
C7-C9	1.490
C9:C10	1.395
C10:N11	1.329
N11:C12	1.336
C12:N13	1.332
N13:C14	1.334
C6:C15	1.399
C15:C16	1.386
C16:C3	1.394
C14:C9	1.391
C2-H17	1.104
C4-H18	1.083
C5-H19	1.080
C10-H20	1.082
C12-H21	1.082
C14-H22	1.083
C15-H23	1.081
C16-H24	1.081

angle	value (degrees)
O1-C2-C3	124.0
C2-C3-C4	119.4
C2-C3-C16	120.3
C4-C3-C16	120.3
C3-C4-C5	120.1
C4-C5-C6	119.8
C5-C6-C7	117.8
C5-C6-C15	120.1
C7-C6-C15	122.1
C6-C7-O8	120.7
C6-C7-C9	119.6
O8-C7-C9	119.8
C7-C9-C10	119.4
C7-C9-C14	124.2

OCc1cccc(OCCc2ccccc2)c1

bond	length (Å)
O1-C2	1.423
C2-C3	1.503
C3:C4	1.391
C4:C5	1.391
C5:C6	1.387
C6:C7	1.395
C7-O8	1.365
O8-C9	1.420
C9-C10	1.526
C10-C11	1.503
C11:C12	1.395
C12:C13	1.390
C13:C14	1.392
C14:C15	1.392
C15:C16	1.391
C7:C17	1.392
C17:C3	1.396
C16:C11	1.395
O1-H18	0.962
C2-H19	1.088
C2-H20	1.094
C4-H21	1.081
C5-H22	1.081
C6-H23	1.080
C9-H24	1.090
C9-H25	1.089
C10-H26	1.092
C10-H27	1.091
C12-H28	1.082
C13-H29	1.081
C14-H30	1.081
C15-H31	1.081
C16-H32	1.083
C17-H33	1.080

angle	value (degrees)
O1-C2-C3	112.0
C2-C3-C4	120.9
C2-C3-C17	118.9
C4-C3-C17	120.0
C3-C4-C5	119.6
C4-C5-C6	120.6
C5-C6-C7	119.9
C6-C7-O8	115.0
C6-C7-C17	119.7
O8-C7-C17	125.3
C7-O8-C9	120.3
O8-C9-C10	111.9
C9-C10-C11	113.8
C10-C11-C12	120.5